Conformers (calculated, isolated molecules, atoms numbered as in the SMILES, hydrogens last, ±0.4 kJ/mol)

**O[C@H](Cl)/C=C\c1ccncc1**

conformer: shape | ΔE (kJ/mol)
1: H12-O1-C2-Cl3 -62°; O1-C2-C4-C5 -138°; C4-C5-C6-C7 -40° | 0.0
2: H12-O1-C2-Cl3 71°; O1-C2-C4-C5 -98°; C4-C5-C6-C7 39° | 3.4
3: H12-O1-C2-Cl3 75°; O1-C2-C4-C5 28°; C4-C5-C6-C7 -134° | 9.0
4: H12-O1-C2-Cl3 -62°; O1-C2-C4-C5 25°; C4-C5-C6-C7 -142° | 14.4
5: H12-O1-C2-Cl3 179°; O1-C2-C4-C5 -135°; C4-C5-C6-C7 -41° | 14.6

19
O[C@H](Cl)/C=C\c1ccncc1 conformer 1, 0.0 kJ/mol
O 1.5929 0.6391 3.0416
C 0.5126 0.5228 2.1855
Cl -1.0148 1.0636 3.0312
C 0.3822 -0.9076 1.8071
C 0.1061 -1.3748 0.5848
C -0.1866 -0.5895 -0.6235
C -0.9713 0.5640 -0.6182
C -1.1881 1.2386 -1.8142
N -0.6928 0.8524 -2.9916
C 0.0411 -0.2644 -2.9935
C 0.3100 -1.0135 -1.8572
H 1.7023 1.5643 3.2756
H 0.5850 1.1849 1.3268
H 0.5850 -1.5975 2.6156
H 0.1279 -2.4492 0.4470
H -1.4359 0.9180 0.2912
H -1.7962 2.1339 -1.8254
H 0.4315 -0.5741 -3.9541
H 0.9090 -1.9110 -1.9287

19
O[C@H](Cl)/C=C\c1ccncc1 conformer 2, 3.4 kJ/mol
O -2.6419 -1.2869 0.6589
C -1.3279 -1.6985 0.8401
Cl -1.2725 -3.3952 1.4662
C -0.5481 -0.8432 1.7868
C 0.2927 0.1326 1.4236
C 0.5937 0.5783 0.0552
C -0.3717 0.6673 -0.9485
C 0.0076 1.1088 -2.2108
N 1.2520 1.4654 -2.5360
C 2.1684 1.3913 -1.5666
C 1.8922 0.9695 -0.2742
H -3.0454 -1.1598 1.5226
H -0.8771 -1.7444 -0.1442
H -0.6764 -1.0684 2.8382
H 0.8372 0.6421 2.2100
H -1.4068 0.4295 -0.7488
H -0.7292 1.1862 -2.9994
H 3.1727 1.6888 -1.8386
H 2.6803 0.9366 0.4655

19
O[C@H](Cl)/C=C\c1ccncc1 conformer 3, 9.0 kJ/mol
O -0.5987 1.8483 1.3002
C -1.7484 1.7527 0.5592
Cl -3.0342 0.7758 1.4346
C -1.6411 1.1982 -0.8296
C -0.7487 0.3298 -1.3173
C 0.2992 -0.4022 -0.5835
C 1.5999 -0.4672 -1.0841
C 2.5620 -1.1767 -0.3796
N 2.3208 -1.8280 0.7627
C 1.0711 -1.7814 1.2260
C 0.0346 -1.0971 0.5979
H -0.1235 1.0113 1.2771
H -2.1766 2.7484 0.5261
H -2.3817 1.5965 -1.5111
H -0.7918 0.1270 -2.3810
H 1.8615 0.0378 -2.0035
H 3.5783 -1.2272 -0.7483
H 0.8830 -2.3241 2.1433
H -0.9656 -1.1220 1.0109

19
O[C@H](Cl)/C=C\c1ccncc1 conformer 4, 14.4 kJ/mol
O 0.9859 -1.9322 -0.2467
C 2.0769 -1.3795 0.3857
Cl 2.0415 -1.7438 2.1837
C 2.1527 0.0963 0.1922
C 1.1683 0.9620 -0.0777
C -0.2854 0.7479 -0.1587
C -1.0218 1.4143 -1.1376
C -2.3989 1.2451 -1.1864
N -3.0842 0.4897 -0.3251
C -2.3744 -0.1256 0.6255
C -0.9951 -0.0329 0.7513
H 1.0237 -2.8866 -0.1436
H 3.0099 -1.8438 0.0730
H 3.1596 0.4863 0.2605
H 1.4792 1.9843 -0.2629
H -0.5284 2.0502 -1.8600
H -2.9818 1.7452 -1.9492
H -2.9416 -0.7239 1.3269
H -0.4861 -0.5531 1.5490

**CC(=O)c1ccc(C(F)(F)F)nn1**

1: C1-C2-C4-C5 -179°; C6-C7-C8-F9 2° | 0.0
2: C1-C2-C4-C5 17°; C6-C7-C8-F9 2° | 29.7

18
CC(=O)c1ccc(C(F)(F)F)nn1 conformer 1, 0.0 kJ/mol
C -2.0343 -1.6642 -1.9884
C -1.3044 -0.3569 -1.9674
O -1.3689 0.4576 -2.8627
C -0.4513 -0.0441 -0.7659
C 0.2343 1.1690 -0.6977
C 0.9932 1.3964 0.4271
C 0.9971 0.3847 1.3840
C 1.7900 0.5064 2.6660
F 2.3998 1.6956 2.7331
F 2.7291 -0.4323 2.7440
F 1.0066 0.3940 3.7336
N 0.3297 -0.7577 1.2738
N -0.4021 -0.9731 0.1886
H -2.7211 -1.7165 -1.1448
H -1.3331 -2.4872 -1.8637
H -2.5726 -1.7513 -2.9261
H 0.1497 1.8767 -1.5082
H 1.5583 2.3031 0.5746

18
CC(=O)c1ccc(C(F)(F)F)nn1 conformer 2, 29.7 kJ/mol
C -0.4388 0.3121 -3.1890
C -1.3365 -0.0146 -2.0227
O -2.5196 -0.2052 -2.1551
C -0.6954 -0.0839 -0.6537
C 0.5599 0.4647 -0.3990
C 1.0501 0.3737 0.8880
C 0.2402 -0.2783 1.8052
C 0.6534 -0.4580 3.2480
F 1.8409 0.1189 3.4726
F 0.7656 -1.7449 3.5634
F -0.2261 0.0942 4.0773
N -0.9478 -0.8057 1.5134
N -1.4210 -0.7050 0.2848
H -0.1077 1.3499 -3.1289
H 0.4481 -0.3208 -3.1932
H -0.9994 0.1737 -4.1073
H 1.1268 0.9499 -1.1790
H 2.0073 0.7795 1.1752

**NS(=O)(=O)[C@H]1C[C@H](C(=O)Nc2ccccc2)NCN1**

1: H20-N1-S2-O3 0°; N1-S2-C5-C6 68°; C6-C7-C8-O9 28°; C7-C8-N10-C11 -176°; C8-N10-C11-C12 -1°; S2 on C5 axial; C8 on C7 equatorial; hydrogen bond N10-H···N17 2.14 Å | 0.0
2: H20-N1-S2-O3 -153°; N1-S2-C5-C6 172°; C6-C7-C8-O9 25°; C7-C8-N10-C11 -177°; C8-N10-C11-C12 177°; S2 on C5 axial; C8 on C7 equatorial; hydrogen bond N10-H···N17 2.16 Å | 10.1
3: H20-N1-S2-O3 -135°; N1-S2-C5-C6 73°; C6-C7-C8-O9 -73°; C7-C8-N10-C11 -176°; C8-N10-C11-C12 1°; S2 on C5 axial; C8 on C7 equatorial | 12.3
4: H20-N1-S2-O3 -124°; N1-S2-C5-C6 -180°; C6-C7-C8-O9 -79°; C7-C8-N10-C11 -175°; C8-N10-C11-C12 -6°; S2 on C5 axial; C8 on C7 equatorial | 12.3